Computed conformers (gas phase, atoms numbered as in the SMILES, hydrogens last, ±0.4 kJ/mol):

**C=C(CO/C=C\C(N)=O)B(O)O**

conformer,shape,ΔE (kJ/mol)
1,C1-C2-C3-O4 131°; C2-C3-O4-C5 -74°; C3-O4-C5-C6 158°; C5-C6-C7-N8 166°; C6-C7-N8-H19 -175°; hydrogen bond O12-H···O9 1.90 Å,0.0
2,C1-C2-C3-O4 -119°; C2-C3-O4-C5 -140°; C3-O4-C5-C6 -170°; C5-C6-C7-N8 -1°; C6-C7-N8-H19 0°,14.3
3,C1-C2-C3-O4 127°; C2-C3-O4-C5 172°; C3-O4-C5-C6 -163°; C5-C6-C7-N8 -172°; C6-C7-N8-H19 12°; hydrogen bond O12-H···O9 1.96 Å,16.3

**CC(=O)c1cc(F)[nH]n1**

conformer,shape,ΔE (kJ/mol)
1,C1-C2-C4-C5 180°,0.0
2,C1-C2-C4-C5 0°,18.3

**C/N=C(/Cc1ccncc1)N(C)C**

conformer,shape,ΔE (kJ/mol)
1,N2-C3-C4-C5 110°; C3-C4-C5-C6 -47°; N2-C3-N11-C12 160°,0.0
2,N2-C3-C4-C5 91°; C3-C4-C5-C6 134°; N2-C3-N11-C12 60°,3.3

**C=CC[C@@H]1C=CC=CC1=O**

conformer,shape,ΔE (kJ/mol)
1,C1-C2-C3-C4 118°; C2-C3-C4-C5 -65°,0.0
2,C1-C2-C3-C4 112°; C2-C3-C4-C5 62°,0.7
3,C1-C2-C3-C4 -109°; C2-C3-C4-C5 -61°,3.4
4,C1-C2-C3-C4 4°; C2-C3-C4-C5 64°,3.8
5,C1-C2-C3-C4 -10°; C2-C3-C4-C5 -70°,4.5

**N#C[C@@](O)(CN)OC(F)(F)F**

conformer,shape,ΔE (kJ/mol)
1,C2-C3-O4-H12 156°; C2-C3-C5-N6 -169°; C3-C5-N6-H15 -84°; C2-C3-O7-C8 79°; C3-O7-C8-F9 -43°; hydrogen bond O4-H···N6 2.05 Å,0.0
2,C2-C3-O4-H12 89°; C2-C3-C5-N6 -72°; C3-C5-N6-H15 -156°; C2-C3-O7-C8 76°; C3-O7-C8-F9 -160°; hydrogen bond O4-H···N6 2.08 Å,10.9
3,C2-C3-O4-H12 148°; C2-C3-C5-N6 -157°; C3-C5-N6-H15 -96°; C2-C3-O7-C8 -174°; C3-O7-C8-F9 70°; hydrogen bond O4-H···N6 1.96 Å,11.7
4,C2-C3-O4-H12 -54°; C2-C3-C5-N6 58°; C3-C5-N6-H15 -64°; C2-C3-O7-C8 46°; C3-O7-C8-F9 158°,12.0
5,C2-C3-O4-H12 -48°; C2-C3-C5-N6 -60°; C3-C5-N6-H15 166°; C2-C3-O7-C8 47°; C3-O7-C8-F9 156°,17.7

**CO[C@@H]1CC[C@@H]2CCCC[C@@H]21**

conformer,shape,ΔE (kJ/mol)
1,C1-O2-C3-C4 -171°; C5 on C6 axial; C3 on C11 equatorial,0.0
2,C1-O2-C3-C4 -68°; C5 on C6 axial; C3 on C11 equatorial,1.8
3,C1-O2-C3-C4 -79°; C5 on C6 equatorial; C3 on C11 axial,5.6